Reaction thermochemistry, computed (isolated molecules, 298.15 K, machine-learned potential, ±2 kJ/mol):

| reaction | ΔH (kJ/mol) | ΔG (kJ/mol) |
| --- | --- | --- |
| COC(C)(O)CP(C)C → CC(=O)CP(C)C + CO | 38.7 | -19.4 |
| CC(=O)C(Cl)P(C)C + Cl → CC(=O)CP(C)C + ClCl | 111.9 | 108.6 |
| CC + CP(C)CC=O → CC(=O)CP(C)C + C | -43.4 | -41.6 |
| CC(CP(C)C)=NO + O → CC(=O)CP(C)C + NO | 45.2 | 36.5 |